## Vibrations, computed (isolated molecules, harmonic)

### C=Cc1oc(OC)cc1NO, C7H9NO3

Frequencies (harmonic, cm-1): 51, 80, 120, 144, 153, 193, 215, 230, 293, 324, 375, 429, 465, 578, 598, 637, 667, 693, 724, 751, 804, 890, 904, 992, 996, 1011, 1040, 1106, 1124, 1188, 1189, 1244, 1301, 1320, 1361, 1378, 1430, 1470, 1477, 1502, 1502, 1518, 1615, 1653, 1695, 3034, 3106, 3161, 3168, 3175, 3260, 3288, 3511, 3827
Zero-point energy: 412.5 kJ/mol
Entropy at 298.15 K (vibrations below 60 cm^-1 counted as 60): 434.2 J/(mol K)
Rotational constants (GHz): 1.302, 0.911, 0.548

### C=Cc1onc(O[C@H]2CCCCS[C@H]2CC)c1CC, C15H23NO2S

Frequencies (harmonic, cm-1): 24, 29, 50, 57, 81, 90, 110, 130, 156, 160, 174, 187, 193, 215, 230, 254, 264, 292, 298, 333, 350, 364, 385, 415, 453, 507, 508, 545, 564, 611, 628, 681, 697, 707, 723, 779, 780, 789, 797, 829, 837, 888, 918, 931, 944, 962, 985, 999, 1003, 1007, 1014, 1037, 1053, 1066, 1067, 1094, 1095, 1115, 1137, 1144, 1157, 1201, 1214, 1233, 1251, 1274, 1285, 1292, 1303, 1322, 1324, 1334, 1349, 1360, 1368, 1372, 1382, 1388, 1399, 1406, 1412, 1418, 1444, 1465, 1484, 1490, 1494, 1499, 1502, 1503, 1506, 1510, 1513, 1518, 1554, 1637, 1717, 3020, 3022, 3032, 3034, 3037, 3041, 3048, 3049, 3053, 3055, 3069, 3079, 3088, 3091, 3096, 3107, 3111, 3120, 3121, 3125, 3163, 3186, 3260
Zero-point energy: 948.7 kJ/mol
Entropy at 298.15 K (vibrations below 60 cm^-1 counted as 60): 605.9 J/(mol K)
Rotational constants (GHz): 0.632, 0.190, 0.170

### C=Cc1onc(O[C@H]2CCCCS[C@@H]2CC)c1CC, C15H23NO2S

Frequencies (harmonic, cm-1): 22, 30, 41, 54, 74, 94, 102, 131, 150, 154, 160, 197, 201, 210, 236, 249, 272, 292, 308, 321, 349, 368, 392, 424, 444, 476, 499, 535, 571, 601, 644, 679, 698, 712, 720, 776, 784, 799, 812, 820, 849, 879, 921, 932, 937, 947, 976, 985, 1012, 1014, 1018, 1036, 1060, 1064, 1067, 1094, 1097, 1116, 1135, 1171, 1174, 1178, 1211, 1229, 1246, 1265, 1276, 1277, 1293, 1307, 1324, 1325, 1340, 1365, 1373, 1376, 1384, 1393, 1401, 1414, 1415, 1416, 1452, 1464, 1481, 1491, 1492, 1495, 1501, 1504, 1504, 1506, 1515, 1516, 1547, 1678, 1684, 3021, 3026, 3028, 3036, 3037, 3038, 3040, 3050, 3053, 3068, 3069, 3073, 3079, 3090, 3098, 3100, 3111, 3117, 3120, 3127, 3166, 3183, 3259
Zero-point energy: 948.1 kJ/mol
Entropy at 298.15 K (vibrations below 60 cm^-1 counted as 60): 608.1 J/(mol K)
Rotational constants (GHz): 0.640, 0.178, 0.161